Isomers (calculated, isolated molecules, 298.15 K, from a machine-learned potential, ±0.013 eV):

C11H22FN2O4PS4:

isomer	enthalpy above the lowest of these (eV)
CP(C)[C@H]1C[C@H](NS(=O)(=O)[C@@]2(F)CO[C@](C)(S)S2)S[C@@H]1OCN	0.000
CP(C)[C@H]1C[C@@H](NS(=O)(=O)[C@]2(F)CO[C@](C)(S)S2)S[C@H]1OCN	0.038
CP(C)[C@H]1C[C@H](NS(=O)(=O)[C@]2(F)CO[C@](C)(S)S2)S[C@H]1OCN	0.054
CP(C)[C@H]1C[C@H](NS(=O)(=O)[C@]2(F)CO[C@@](C)(S)S2)S[C@@H]1OCN	0.099

C16H16:

isomer	enthalpy above the lowest of these (eV)
Cc1cccc(/C=C/Cc2ccccc2)c1	0.000
Cc1cccc(/C=C\Cc2ccccc2)c1	0.071